**Geometry of O=C(OCc1ccccc1)OCc1ccco1, C13H12O4, computed (gas phase, Å, at the energy minimum)**

Rotational constants (GHz): 0.700, 0.310, 0.251

29
O=C(OCc1ccccc1)OCc1ccco1 C13H12O4
C 3.681 -1.758 0.413
H -1.209 2.365 -0.512
O -1.777 -0.460 1.537
C -1.432 0.520 -3.349
H 4.120 -0.157 -0.987
H 1.420 0.511 3.251
H 1.713 -1.198 3.669
C -2.206 0.477 -0.668
C 2.746 0.231 0.758
C 3.614 -0.508 -0.105
H -0.540 2.419 -2.895
C -1.099 1.578 -2.510
H -2.413 -1.385 -3.498
H 4.204 -2.650 0.122
C -2.615 0.437 0.774
H -3.610 0.017 0.887
C -2.151 -0.561 -2.849
O 0.087 -0.898 2.523
O -0.237 1.186 1.709
C -1.482 1.555 -1.173
H -2.577 1.426 1.222
C -2.538 -0.580 -1.515
H -3.098 -1.419 -1.125
C 1.431 -0.509 2.879
H -1.134 0.537 -4.387
C -0.604 0.055 1.898
C 2.355 -0.630 1.732
H 2.429 1.254 0.667
O 2.921 -1.856 1.533